## Conformers (computed, isolated molecules, atoms numbered as in the SMILES, hydrogens last, ±0.1 kcal/mol)

### C#C[C@H]1C[C@H](Br)CCC1=O

conformer	shape	energy above the lowest (kcal/mol)
1	differs in other angles	0.00
2	differs in other angles	0.49
3	differs in other angles	3.88
4	differs in other angles	4.85

### CC[C@H]1NCC[C@](F)(C=O)[C@@H]1OC

conformer	shape	energy above the lowest (kcal/mol)
1	C1-C2-C3-N4 66°; C6-C7-C9-O10 -46°; C7-C11-O12-C13 95°; C2 on C3 equatorial; F8 on C7 equatorial; C9 on C7 axial; O12 on C11 equatorial	0.00
2	C1-C2-C3-N4 -63°; C6-C7-C9-O10 -41°; C7-C11-O12-C13 88°; C2 on C3 equatorial; F8 on C7 equatorial; C9 on C7 axial; O12 on C11 equatorial	0.73
3	C1-C2-C3-N4 65°; C6-C7-C9-O10 113°; C7-C11-O12-C13 74°; C2 on C3 equatorial; F8 on C7 equatorial; C9 on C7 axial; O12 on C11 equatorial	2.02

### CC[C@H]1NCC[C@@](F)(C=O)[C@@H]1OC

conformer	shape	energy above the lowest (kcal/mol)
1	C1-C2-C3-N4 63°; C6-C7-C9-O10 68°; C7-C11-O12-C13 125°; C2 on C3 equatorial; F8 on C7 axial; C9 on C7 equatorial; O12 on C11 equatorial	0.00
2	C1-C2-C3-N4 -54°; C6-C7-C9-O10 71°; C7-C11-O12-C13 125°; C2 on C3 equatorial; F8 on C7 axial; C9 on C7 equatorial; O12 on C11 equatorial	0.19
3	C1-C2-C3-N4 -57°; C6-C7-C9-O10 70°; C7-C11-O12-C13 127°; C2 on C3 equatorial; F8 on C7 axial; C9 on C7 equatorial; O12 on C11 equatorial	0.64
4	C1-C2-C3-N4 158°; C6-C7-C9-O10 70°; C7-C11-O12-C13 124°; C2 on C3 equatorial; F8 on C7 axial; C9 on C7 equatorial; O12 on C11 equatorial	0.87
5	C1-C2-C3-N4 65°; C6-C7-C9-O10 -112°; C7-C11-O12-C13 122°; C2 on C3 equatorial; F8 on C7 axial; C9 on C7 equatorial; O12 on C11 equatorial	2.78

### NC[C@H]1N[C@H]2CO[C@H](O)C[C@@H]2C[C@H]1CNc1ccc[nH]1

conformer	shape	energy above the lowest (kcal/mol)
1	H21-N1-C2-C3 -176°; N1-C2-C3-N4 -37°; O7-C8-O9-H31 -58°; C12-C13-C14-N15 -152°; C13-C14-N15-C16 -160°; C2 on C3 equatorial; C6 on C5 equatorial; C10 on C11 equatorial; C14 on C13 axial; N4 on C5 equatorial; O9 on C8 equatorial; C12 on C11 equatorial; hydrogen bond N20-H···N1 2.10 Å	0.00
2	H21-N1-C2-C3 -55°; N1-C2-C3-N4 68°; O7-C8-O9-H31 53°; C12-C13-C14-N15 -58°; C13-C14-N15-C16 -69°; C2 on C3 equatorial; C6 on C5 equatorial; C10 on C11 equatorial; C14 on C13 axial; N4 on C5 equatorial; O9 on C8 equatorial; C12 on C11 equatorial	0.57
3	H21-N1-C2-C3 68°; N1-C2-C3-N4 62°; O7-C8-O9-H31 52°; C12-C13-C14-N15 73°; C13-C14-N15-C16 -93°; C2 on C3 equatorial; C6 on C5 equatorial; C10 on C11 equatorial; C14 on C13 axial; N4 on C5 equatorial; O9 on C8 equatorial; C12 on C11 equatorial	0.76
4	H21-N1-C2-C3 74°; N1-C2-C3-N4 179°; O7-C8-O9-H31 -58°; C12-C13-C14-N15 -74°; C13-C14-N15-C16 -73°; C2 on C3 equatorial; C6 on C5 equatorial; C10 on C11 equatorial; C14 on C13 axial; N4 on C5 equatorial; O9 on C8 equatorial; C12 on C11 equatorial	1.18
5	H21-N1-C2-C3 -162°; N1-C2-C3-N4 -44°; O7-C8-O9-H31 -57°; C12-C13-C14-N15 -58°; C13-C14-N15-C16 -69°; C2 on C3 equatorial; C6 on C5 equatorial; C10 on C11 equatorial; C14 on C13 axial; N4 on C5 equatorial; O9 on C8 equatorial; C12 on C11 equatorial	3.40